# Electron affinities of radicals (calculated, isolated molecules, 298.15 K, machine-learned potential, ±0.5 kcal/mol)

| radical | anion | electron affinity (kcal/mol) |
| --- | --- | --- |
| [C]#CCc1ccnc(C(=C)C)n1 | [C-]#CCc1ccnc(C(=C)C)n1 | 76.9 |
| [C]#CCc1ccnc([N+](=O)[O-])n1 | [C-]#CCc1ccnc([N+](=O)[O-])n1 | 85.4 |
| [C]#CCc1nccc(C(N)=O)n1 | [C-]#CCc1nccc(C(N)=O)n1 | 74.9 |
| C#CCc1nccc(C([NH])=O)n1 | C#CCc1nccc(C([NH-])=O)n1 | 76.3 |
| [C]#Cc1ccnc(-c2ccc(C#N)cc2)n1 | [C-]#Cc1ccnc(-c2ccc(C#N)cc2)n1 | 93.3 |
| [C]#Cc1ccnc(-c2ccco2)n1 | [C-]#Cc1ccnc(-c2ccco2)n1 | 87.5 |
| [C]#Cc1ccnc(Br)n1 | [C-]#Cc1ccnc(Br)n1 | 92.6 |
| [C]#Cc1ccnc(C2CC2)n1 | [C-]#Cc1ccnc(C2CC2)n1 | 80.8 |
| [C]#Cc1ccnc(CCl)n1 | [C-]#Cc1ccnc(CCl)n1 | 89.5 |
| [C]#Cc1ccnc(CN)n1 | [C-]#Cc1ccnc(CN)n1 | 88.1 |